Computed enthalpies of isomers (isolated molecules, 298.15 K, ±0.013 eV)

C13H18N2O3S2:

| isomer | ΔH relative to the lowest isomer listed (eV) |
| --- | --- |
| O=S(=O)(N[C@@]12COCC[C@@H]1CCSC2)c1ccncc1 | 0.019 |
| O=S(=O)(N[C@@]12COCC[C@H]1CCSC2)c1ccncc1 | 0.000 |

C7H15N:

| isomer | ΔH relative to the lowest isomer listed (eV) |
| --- | --- |
| CC(C)(C)[C@@H]1C[C@@H]1N | 0.108 |
| CC(C)(C)[C@@H]1C[C@H]1N | 0.000 |

C18H25NO:

| isomer | ΔH relative to the lowest isomer listed (eV) |
| --- | --- |
| C#C[C@@H]1CCC[C@]1(NCc1cccc(C(C)C)c1)OC | 0.090 |
| C#C[C@@H]1CCC[C@@]1(NCc1cccc(C(C)C)c1)OC | 0.000 |